Calculated acidities (gas phase, 298.15 K, ±2 kJ/mol)

C#CCP(COC)N(c1nnn(C(=O)O)n1)c1nnno1:

ion formed: atom | deprotonation enthalpy (kJ/mol)
[C-]#CCP(COC)N(c1nnn(C(=O)O)n1)c1nnno1: C | 1517

N#Cc1ccc(CC(=O)NO)cc1:

N#Cc1ccc(CC(=O)[N-]O)cc1: N | 1386
N#Cc1ccc([CH-]C(=O)NO)cc1: C | 1394
N#Cc1ccc(CC(=O)N[O-])cc1: O | 1423

C#Cc1nc(N)cs1:

C#Cc1nc([NH-])cs1: N | 1515
[C-]#Cc1nc(N)cs1: C | 1521